Calculated conformers of CO[C@@H]1[C@@H](C(N)=O)NC[C@@]2(B(O)O)CCS[C@H]12 (isolated molecules, atoms numbered as in the SMILES, hydrogens last, ±0.4 kJ/mol)

conformer	shape	relative energy (kJ/mol)
1	C1-O2-C3-C4 -143°; C3-C4-C5-N6 155°; C4-C5-N6-H23 176°; C9-C10-B11-O12 -175°; C10-B11-O12-H28 18°; O2 on C3 axial; C5 on C4 axial; B11 on C10 axial; C14 on C10 equatorial; S16 on C17 equatorial	0.00
2	C1-O2-C3-C4 -87°; C3-C4-C5-N6 153°; C4-C5-N6-H23 -3°; C9-C10-B11-O12 -172°; C10-B11-O12-H28 21°; O2 on C3 axial; C5 on C4 axial; B11 on C10 axial; C14 on C10 equatorial; S16 on C17 equatorial	1.66
3	C1-O2-C3-C4 -92°; C3-C4-C5-N6 149°; C4-C5-N6-H23 0°; C9-C10-B11-O12 171°; C10-B11-O12-H28 -178°; O2 on C3 axial; C5 on C4 axial; B11 on C10 axial; C14 on C10 equatorial; S16 on C17 equatorial; hydrogen bond N8-H···O13 2.24 Å	33.56